# Calculated conformers (gas phase, atoms numbered as in the SMILES, hydrogens last, ±0.1 kcal/mol)

## C=C[C@@H](OC/C=C\[C@H]1CO1)c1ccncc1

{"conformer": "1", "shape": "C1-C2-C3-O4 -5°; C2-C3-O4-C5 -91°; C3-O4-C5-C6 -72°; O4-C5-C6-C7 -32°; C6-C7-C8-C9 135°", "energy_above_the_lowest_kcal_per_mol": 0.00}
{"conformer": "2", "shape": "C1-C2-C3-O4 118°; C2-C3-O4-C5 -86°; C3-O4-C5-C6 -85°; O4-C5-C6-C7 126°; C6-C7-C8-C9 -101°", "energy_above_the_lowest_kcal_per_mol": 0.45}
{"conformer": "3", "shape": "C1-C2-C3-O4 1°; C2-C3-O4-C5 -166°; C3-O4-C5-C6 70°; O4-C5-C6-C7 -136°; C6-C7-C8-C9 77°", "energy_above_the_lowest_kcal_per_mol": 0.75}
{"conformer": "4", "shape": "C1-C2-C3-O4 126°; C2-C3-O4-C5 -154°; C3-O4-C5-C6 -78°; O4-C5-C6-C7 124°; C6-C7-C8-C9 -109°", "energy_above_the_lowest_kcal_per_mol": 0.79}
{"conformer": "5", "shape": "C1-C2-C3-O4 122°; C2-C3-O4-C5 -68°; C3-O4-C5-C6 -172°; O4-C5-C6-C7 105°; C6-C7-C8-C9 -81°", "energy_above_the_lowest_kcal_per_mol": 1.25}

## OB(O)[C@@H](Cl)Oc1ccccc1

{"conformer": "1", "shape": "H13-O1-B2-O3 3°; O1-B2-O3-H14 177°; O1-B2-C4-Cl5 79°; B2-C4-O6-C7 167°; C4-O6-C7-C8 -172°", "energy_above_the_lowest_kcal_per_mol": 0.00}
{"conformer": "2", "shape": "H13-O1-B2-O3 -178°; O1-B2-O3-H14 173°; O1-B2-C4-Cl5 -142°; B2-C4-O6-C7 165°; C4-O6-C7-C8 3°", "energy_above_the_lowest_kcal_per_mol": 1.15}
{"conformer": "3", "shape": "H13-O1-B2-O3 173°; O1-B2-O3-H14 -177°; O1-B2-C4-Cl5 43°; B2-C4-O6-C7 167°; C4-O6-C7-C8 -70°", "energy_above_the_lowest_kcal_per_mol": 2.31}
{"conformer": "4", "shape": "H13-O1-B2-O3 178°; O1-B2-O3-H14 -177°; O1-B2-C4-Cl5 21°; B2-C4-O6-C7 -53°; C4-O6-C7-C8 170°", "energy_above_the_lowest_kcal_per_mol": 2.81}
{"conformer": "5", "shape": "H13-O1-B2-O3 -2°; O1-B2-O3-H14 4°; O1-B2-C4-Cl5 -90°; B2-C4-O6-C7 168°; C4-O6-C7-C8 -174°", "energy_above_the_lowest_kcal_per_mol": 5.51}

## CC[C@@H](C)c1cccc2c1N(CCO)C[C@H](B(O)O)C2

{"conformer": "1", "shape": "C1-C2-C3-C4 64°; C2-C3-C5-C6 -64°; C10-N11-C12-C13 -158°; N11-C12-C13-O14 48°; C12-C13-O14-H37 -38°", "energy_above_the_lowest_kcal_per_mol": 0.00}
{"conformer": "2", "shape": "C1-C2-C3-C4 176°; C2-C3-C5-C6 -50°; C10-N11-C12-C13 150°; N11-C12-C13-O14 -176°; C12-C13-O14-H37 -174°", "energy_above_the_lowest_kcal_per_mol": 3.75}
{"conformer": "3", "shape": "C1-C2-C3-C4 66°; C2-C3-C5-C6 -66°; C10-N11-C12-C13 -82°; N11-C12-C13-O14 49°; C12-C13-O14-H37 40°", "energy_above_the_lowest_kcal_per_mol": 4.21}
{"conformer": "4", "shape": "C1-C2-C3-C4 175°; C2-C3-C5-C6 -61°; C10-N11-C12-C13 -145°; N11-C12-C13-O14 -74°; C12-C13-O14-H37 179°", "energy_above_the_lowest_kcal_per_mol": 4.23}
{"conformer": "5", "shape": "C1-C2-C3-C4 175°; C2-C3-C5-C6 -55°; C10-N11-C12-C13 150°; N11-C12-C13-O14 -70°; C12-C13-O14-H37 172°", "energy_above_the_lowest_kcal_per_mol": 6.20}

## COC(=O)[C@@H]1CN1C(C)=O

{"conformer": "1", "shape": "C1-O2-C3-O4 0°; O2-C3-C5-C6 -151°; C6-N7-C8-C9 -78°", "energy_above_the_lowest_kcal_per_mol": 0.00}
{"conformer": "2", "shape": "C1-O2-C3-O4 -2°; O2-C3-C5-C6 29°; C6-N7-C8-C9 149°", "energy_above_the_lowest_kcal_per_mol": 0.04}
{"conformer": "3", "shape": "C1-O2-C3-O4 -8°; O2-C3-C5-C6 24°; C6-N7-C8-C9 56°", "energy_above_the_lowest_kcal_per_mol": 0.08}

19
COC(=O)[C@@H]1CN1C(C)=O conformer 1, 0.00 kcal/mol
C -2.1268 -2.6586 -1.5949
O -1.7150 -1.7717 -0.5469
C -0.8995 -0.7899 -0.9484
O -0.5263 -0.6346 -2.0813
C -0.5415 0.1021 0.1936
C -0.2300 1.5318 -0.1119
N 0.8242 0.5847 0.1965
C 1.4872 0.6598 1.4360
C 2.5170 1.7527 1.4970
O 1.2963 -0.1384 2.3214
H -1.2595 -3.1297 -2.0490
H -2.7620 -3.3963 -1.1195
H -2.6744 -2.1093 -2.3559
H -0.9696 -0.1445 1.1545
H -0.2674 1.8572 -1.1412
H -0.4922 2.2570 0.6478
H 2.7990 1.9273 2.5297
H 2.1479 2.6677 1.0388
H 3.3926 1.4328 0.9337

19
COC(=O)[C@@H]1CN1C(C)=O conformer 2, 0.04 kcal/mol
C 0.9386 -2.7369 -1.5360
O 0.5143 -1.3926 -1.2788
C -0.4982 -1.2913 -0.4154
O -1.0514 -2.2301 0.0999
C -0.8921 0.1242 -0.1596
C -0.7099 1.2084 -1.1748
N 0.1704 1.1185 -0.0391
C 0.0549 2.0840 0.9821
C 0.4154 1.5659 2.3454
O -0.2253 3.2338 0.7451
H 1.2683 -3.2079 -0.6142
H 0.1216 -3.3148 -1.9597
H 1.7579 -2.6525 -2.2397
H -1.7347 0.2089 0.5142
H -1.4323 2.0132 -1.1668
H -0.2607 0.9559 -2.1227
H 0.1037 2.2802 3.0995
H -0.0368 0.5931 2.5292
H 1.4964 1.4402 2.3915

19
COC(=O)[C@@H]1CN1C(C)=O conformer 3, 0.08 kcal/mol
C 1.2340 -1.5419 -1.7974
O 0.9199 -0.5076 -0.8558
C 0.5396 0.6487 -1.4168
O 0.5916 0.8817 -2.5948
C 0.0523 1.6358 -0.4057
C 0.5206 1.5174 1.0180
N -0.8330 1.1940 0.6465
C -1.4049 -0.0821 0.6789
C -1.3419 -0.7518 2.0224
O -1.9503 -0.5546 -0.2893
H 1.4759 -2.4140 -1.2016
H 2.0788 -1.2467 -2.4131
H 0.3719 -1.7347 -2.4297
H -0.1629 2.6042 -0.8314
H 0.6435 2.4185 1.6012
H 1.1968 0.7014 1.2326
H -0.3575 -1.2077 2.1372
H -2.0975 -1.5283 2.0721
H -1.4769 -0.0324 2.8267

## C=Cc1ccccc1C#N

{"conformer": "1", "shape": "C1-C2-C3-C4 -18°", "energy_above_the_lowest_kcal_per_mol": 0.00}
{"conformer": "2", "shape": "C1-C2-C3-C4 159°", "energy_above_the_lowest_kcal_per_mol": 1.22}

17
C=Cc1ccccc1C#N conformer 1, 0.00 kcal/mol
C -0.4156 2.8233 0.1830
C -0.5073 1.7030 -0.5391
C -0.0413 0.3795 -0.1062
C 0.8687 0.2144 0.9420
C 1.2850 -1.0459 1.3411
C 0.8088 -2.1848 0.6956
C -0.0827 -2.0507 -0.3551
C -0.5023 -0.7789 -0.7538
C -1.4264 -0.6734 -1.8466
N -2.1681 -0.5921 -2.7328
H -0.7845 3.7586 -0.2095
H 0.0081 2.8387 1.1772
H -0.9771 1.7459 -1.5138
H 1.2676 1.0883 1.4366
H 1.9921 -1.1421 2.1524
H 1.1368 -3.1661 1.0046
H -0.4618 -2.9177 -0.8756

17
C=Cc1ccccc1C#N conformer 2, 1.22 kcal/mol
C -0.3758 2.5038 1.1982
C -0.0670 1.9014 0.0456
C 0.0058 0.4612 -0.2368
C -0.0983 0.0625 -1.5737
C -0.0585 -1.2724 -1.9479
C 0.0999 -2.2615 -0.9836
C 0.2238 -1.8981 0.3480
C 0.1810 -0.5523 0.7238
C 0.3553 -0.2671 2.1186
N 0.5002 -0.0884 3.2542
H -0.6047 1.9676 2.1053
H -0.4110 3.5825 1.2407
H 0.1213 2.5252 -0.8208
H -0.2213 0.8268 -2.3290
H -0.1489 -1.5398 -2.9909
H 0.1356 -3.3035 -1.2647
H 0.3626 -2.6478 1.1132

## O=CCc1c[nH]c(F)n1

{"conformer": "1", "shape": "O1-C2-C3-C4 1°; C2-C3-C4-C5 -1°", "energy_above_the_lowest_kcal_per_mol": 0.00}
{"conformer": "2", "shape": "O1-C2-C3-C4 -131°; C2-C3-C4-C5 109°", "energy_above_the_lowest_kcal_per_mol": 0.40}

14
O=CCc1c[nH]c(F)n1 conformer 1, 0.00 kcal/mol
O 1.0013 -2.4527 -0.0239
C 0.6775 -2.0426 1.0643
C 0.0966 -0.6916 1.3557
C -0.1160 0.2207 0.1999
C 0.1450 0.0557 -1.1285
N -0.2593 1.2394 -1.7285
C -0.7268 2.0145 -0.7318
F -1.1876 3.2177 -1.0020
N -0.6721 1.4757 0.4374
H 0.8018 -2.6812 1.9571
H -0.8475 -0.8549 1.8856
H 0.7480 -0.2170 2.0970
H 0.5642 -0.7615 -1.6804
H -0.2252 1.4779 -2.7017

14
O=CCc1c[nH]c(F)n1 conformer 2, 0.40 kcal/mol
O -3.1409 0.4247 -1.1106
C -2.3180 -0.0994 -0.4014
C -1.3367 0.6705 0.4522
C 0.0519 0.1684 0.2547
C 1.0988 0.7713 -0.3762
N 2.1441 -0.1372 -0.3060
C 1.6512 -1.2067 0.3480
F 2.4243 -2.2466 0.5708
N 0.4176 -1.0950 0.7083
H -2.2323 -1.1973 -0.3410
H -1.6219 0.5240 1.4970
H -1.4186 1.7274 0.2091
H 1.2015 1.7287 -0.8515
H 3.0789 -0.0327 -0.6536